## Calculated electron affinities of radicals (gas phase, 298.15 K, machine-learned potential, ±0.6 kcal/mol)

radical: anion, electron affinity (kcal/mol)
- COC(=O)[CH]NCC(C)C: COC(=O)[CH-]NCC(C)C, 23.6
- COC(=O)C[N]CC(C)C: COC(=O)C[N-]CC(C)C, 28.0
- C#CC1CCC(C(C)=O)C(NC([CH2])=O)C1: C#CC1CCC(C(C)=O)C(NC([CH2-])=O)C1, 44.6
- [NH]C(C=O)C(=O)NCCc1ccccc1: [NH-]C(C=O)C(=O)NCCc1ccccc1, 45.0
- N[C](C=O)C(=O)NCCc1ccccc1: N[C-](C=O)C(=O)NCCc1ccccc1, 51.7
- C#C[C](C=C)C=O: C#C[C-](C=C)C=O, 51.7
- [O]N=C(Cc1ccco1)c1cccs1: [O-]N=C(Cc1ccco1)c1cccs1, 53.6
- C#CC1CC[C](C(C)=O)C(NC(C)=O)C1: C#CC1CC[C-](C(C)=O)C(NC(C)=O)C1, 54.5
- CC(=O)[C]1CC(=O)N([N+](=O)[O-])C1: CC(=O)[C-]1CC(=O)N([N+](=O)[O-])C1, 57.3
- C#CC1CCC(C([CH2])=O)C(NC(C)=O)C1: C#CC1CCC(C([CH2-])=O)C(NC(C)=O)C1, 60.0
- [CH2]C(=O)C1CC(=O)N([N+](=O)[O-])C1: [CH2-]C(=O)C1CC(=O)N([N+](=O)[O-])C1, 64.0
- C#CC1CCC(C(C)=O)C([N]C(C)=O)C1: C#CC1CCC(C(C)=O)C([N-]C(C)=O)C1, 73.7
- NC(C=O)C(=O)[N]CCc1ccccc1: NC(C=O)C(=O)[N-]CCc1ccccc1, 78.1
- [C]#CC(C=C)C=O: [C-]#CC(C=C)C=O, 79.3
- [C]#CC1CCC(C(C)=O)C(NC(C)=O)C1: [C-]#CC1CCC(C(C)=O)C(NC(C)=O)C1, 85.1